**Bird cut from table salt, Na17Cl17, calculated**

Root-mean-square spreads of the atoms along three axes (Å): as cut 4.3 × 3.5 × 1.6, relaxed 3.8 × 2.3 × 1.9

Energy released: 12.9 eV, ±2%

---

**Chair cut from copper chloride, Cu11Cl11**

Root-mean-square spreads of the atoms along three axes (Å): as cut 4.1 × 2.2 × 1.6, relaxed 2.8 × 2.0 × 1.4

Energy released: 14.7 eV, ±2%